# Geometry, calculated (gas phase, Å, at the energy minimum)

24
C6H13N3O2
H -0.6484 -1.5124 0.6283
H 1.1219 1.8426 -0.5246
C 2.6138 0.0359 1.4177
H -2.3825 -0.4984 -2.7908
O 3.3171 -0.9482 1.5061
O 2.8578 1.1623 2.1358
C -0.6917 1.1134 0.3480
H 1.5596 -0.6474 -1.2912
N -2.8369 -0.8400 -1.9546
H -1.0409 0.7775 1.3383
H 1.0151 2.0817 1.2287
C -2.4218 -0.0663 -0.8133
N -0.9771 0.1209 -0.6777
N 1.5132 0.1499 0.6412
H -1.2179 2.0355 0.0986
H -2.8577 0.9297 -0.8933
H 1.7122 -1.8138 0.0363
H -2.6044 -1.8167 -1.8520
C -0.3007 -1.1244 -0.3439
H -2.8405 -0.5402 0.0865
H -0.5245 -1.8678 -1.1079
C 0.7971 1.3943 0.4192
H 3.6375 0.9473 2.6581
C 1.1996 -0.9154 -0.2932

Structure: NCN1CCN(C(=O)O)CC1

16
C4H8BrFN2
C 0.8901 1.1986 0.0043
N 0.5774 -1.1816 0.2454
H -0.1945 -0.1067 -2.0719
H 1.9404 -0.0761 1.3754
C -0.8502 0.0929 -1.2238
C 0.9312 0.0337 0.9840
F -1.3209 1.6525 0.3844
H -1.0710 -1.9891 -0.7484
C -0.8014 -1.0668 -0.2383
H 1.1203 2.1324 0.5116
H -1.8625 0.2375 -1.5939
H 0.2472 0.2148 1.8194
N -0.3885 1.3649 -0.6783
Br 0.6700 -2.6543 1.4401
H -1.5067 -0.8986 0.5821
H 1.6191 1.0459 -0.7921

Structure: FN1CCN(Br)CC1

43
C18H19N3O3
H 0.6176 0.8945 -0.7181
C -1.0365 3.7243 3.2826
H -3.0590 -1.7041 3.3090
H 2.7952 -4.3809 -2.3859
H 1.0963 -3.9010 -0.6659
C -2.1637 -2.9401 2.2180
H -1.8030 4.3133 3.7658
N 2.4970 -2.6387 -3.4394
N -0.5246 0.3076 1.9006
H -0.9516 0.0457 -2.4674
C 0.2051 4.2872 3.0169
H 0.2728 -2.9415 1.0860
C 1.1817 3.5184 2.3932
H 1.7128 1.4455 -1.9831
C -0.3347 1.6428 2.3175
C 0.8196 -1.1124 -2.5785
O -2.3854 -0.2530 3.0837
C -1.4964 -0.5485 2.2900
H 1.1230 1.0893 -4.4304
C 1.7905 -1.5089 -3.5011
C 1.2894 -3.1774 -1.4451
H 2.1545 3.9376 2.1805
C 0.5750 -1.9787 -1.4986
H 1.6794 1.6025 1.5690
C -0.4312 -2.1900 0.7595
C -1.3213 2.4069 2.9371
H -2.2845 1.9778 3.1516
H -0.2291 0.0404 -4.8702
C 2.2325 -3.4574 -2.4189
H -0.5268 1.6451 -4.1987
O -3.0748 -2.6761 3.1284
C 0.9150 2.2025 2.0469
C 0.0978 0.2118 -2.7239
H 0.1139 2.1815 -1.8096
H 0.4104 5.3108 3.2936
N -1.4161 -1.8273 1.7275
C 0.6667 1.2442 -1.7486
O -1.9325 -4.0341 1.7831
C -0.4164 -1.6533 -0.4640
C 0.1210 0.7713 -4.1427
H 0.1893 -0.0744 1.3035
H -1.1827 -0.9273 -0.7051
H 2.0137 -0.8759 -4.3487

Structure: CC(C)c1cnccc1/C=C/N(C(=O)O)C(=O)Nc1ccccc1

43
C18H19N3O3
H 3.3515 3.4964 -3.5673
H -3.8666 -0.5834 2.1137
H -3.0739 0.3371 -1.2661
C 0.5916 -0.9464 2.3740
H -4.1290 -2.2157 1.4890
H -2.8723 -1.9187 -1.2515
C 3.0554 2.7736 -2.8214
N 1.8829 0.0411 0.1372
H 0.1621 2.6516 1.5130
C -2.3389 0.8161 -0.6303
C -0.8589 0.7710 1.2362
H 1.6222 -0.2966 -2.5601
H 3.7212 3.9601 -1.1570
N 0.8460 -1.7329 1.2129
H 1.8357 0.4586 1.0511
C -3.7718 -1.2184 1.2333
O 0.8599 -3.9099 0.3766
C -0.1644 0.1562 2.3879
H 2.2981 1.3637 -4.2473
H 1.1192 -3.3416 -0.3902
H 1.0302 -1.3344 3.2808
H -1.7294 -1.6988 1.5694
C 0.6052 -3.1268 1.4020
H -0.2226 0.6831 3.3331
C 1.3982 -1.2120 0.0330
C -2.1984 -2.2217 -0.4496
C -1.8057 0.1034 0.4503
C -1.1395 2.6926 -0.1856
H -2.4628 -3.2381 -0.1597
H -1.1866 -2.2332 -0.8529
C -2.3209 -1.2862 0.7531
H -0.8934 3.7105 -0.4582
C 3.2618 3.0338 -1.4710
C -0.5499 2.0963 0.9154
O 1.4453 -1.8807 -0.9968
C 2.8802 2.1023 -0.5174
C 2.2855 0.9012 -0.9058
C 2.4657 1.5746 -3.2008
C 2.0771 0.6302 -2.2560
N -2.0241 2.0655 -0.9661
H 3.0444 2.3026 0.5343
O 0.1894 -3.5111 2.4605
H -4.4199 -0.8150 0.4543

Structure: CC(C)c1cnccc1/C=C\N(C(=O)O)C(=O)Nc1ccccc1

29
C12H14BrFO
C 2.2697 -1.8341 2.6329
H -2.9865 3.5737 -1.4970
C -3.8080 1.8134 -0.6069
H 2.9075 0.1462 -1.0731
C 0.0118 -0.0070 -1.0867
H -0.7595 2.5172 -1.8466
C -1.5568 1.9583 -1.3753
H -0.0847 -1.0719 -0.8998
C 1.0269 0.6088 -0.1356
O 0.4021 -2.2833 1.2284
H 3.0019 0.4089 0.6560
H 1.1332 1.6708 -0.3636
H 3.3819 -1.9458 0.1677
C -3.6275 0.5043 -0.2067
H -4.4450 -0.0389 0.2429
C -2.3790 -0.0799 -0.3998
H 1.8987 -2.0571 -0.7863
C -2.7961 2.5556 -1.1924
C 2.3600 -1.5756 0.0746
Br 0.6886 0.0894 -2.9347
H 3.0765 -2.5668 2.6757
H 2.7267 -0.8495 2.7370
F -5.0080 2.3891 -0.4256
C 1.5659 -1.9451 1.3064
H 1.5703 -2.0094 3.4441
H -2.2106 -1.1015 -0.0852
C -1.3365 0.6383 -0.9807
H 0.5757 0.5452 0.8597
C 2.4008 -0.0532 -0.1294

Structure: CC(=O)CCC[C@H](Br)c1ccc(F)cc1

48
C14H25F2N4OPS
C -1.0873 1.0308 1.5442
N 3.5780 1.1226 0.7021
C 1.3541 -0.7837 3.8840
C -0.9730 0.2429 0.2246
F -0.9080 -1.6219 -1.7442
O 1.7765 -2.2047 -2.1318
H -1.2363 -0.6959 2.8293
F -0.9450 -2.7218 0.1361
C 0.8363 -0.1514 2.5996
H 1.5778 -3.2408 -0.4046
H 1.2535 -2.0203 -2.9158
H 0.1430 0.1994 -2.7718
H 3.2284 -0.8322 -1.7218
H 1.2202 -0.0934 4.7158
H 0.7947 -1.6942 4.1118
H 1.1286 1.4610 -1.9790
H -2.8441 2.1491 0.9086
C -0.6312 0.2143 2.7345
C 3.2882 -0.0845 0.2542
C -2.5174 1.5192 1.7362
H -3.4580 0.9014 -1.2986
H 0.6050 -2.0728 1.7317
H -3.1742 2.8898 -2.8286
H 1.0051 -0.1839 -0.5376
H 1.4056 0.7606 2.3936
H -0.7789 0.7898 3.6512
N 3.4709 -0.0895 -1.0771
C 0.9916 -1.1002 1.4110
C 0.1458 1.2153 -2.3807
P -1.1635 1.5519 -1.1354
H 2.4103 -1.0345 3.8202
N 3.9280 1.8452 -0.3915
H -1.8611 -0.3941 0.1702
H -2.4969 -0.0792 -2.3957
H 0.4307 -3.7203 -1.6705
C -2.6519 0.9377 -2.0354
H -0.0315 1.9072 -3.2044
H -3.9773 1.5441 -3.6395
H -3.2000 0.6701 1.8140
H -2.2825 1.8787 -3.9607
H -2.6000 2.1046 2.6519
C 0.9435 -2.8780 -1.2039
N 3.8658 1.1236 -1.4677
H -0.4329 1.9068 1.4788
C -0.1363 -1.9583 -0.6587
S 2.7745 -1.4904 1.1398
C -3.0435 1.8669 -3.1810
C 0.2745 -0.6867 0.0927

Structure: CC[P@](C)[C@H]1[C@H](C(F)(F)CO)[C@@H](Sc2nnn[nH]2)[C@H](C)C[C@@H]1C